**Conformers, calculated (isolated molecules, atoms numbered as in the SMILES, hydrogens last, ±0.004 eV)**

COC(=O)[C@@H](O)C(=O)OCCl

conformer: shape | energy above the lowest (eV)
1: C1-O2-C3-O4 -3°; O2-C3-C5-O6 179°; C3-C5-O6-H16 9°; C3-C5-C7-O8 117°; C5-C7-O9-C10 176°; hydrogen bond O6-H···O4 2.06 Å | 0.000
2: C1-O2-C3-O4 -3°; O2-C3-C5-O6 166°; C3-C5-O6-H16 28°; C3-C5-C7-O8 -87°; C5-C7-O9-C10 -172°; hydrogen bond O6-H···O4 2.16 Å | 0.010
3: C1-O2-C3-O4 -3°; O2-C3-C5-O6 173°; C3-C5-O6-H16 14°; C3-C5-C7-O8 -33°; C5-C7-O9-C10 177°; hydrogen bond O6-H···O4 2.07 Å | 0.033
4: C1-O2-C3-O4 -3°; O2-C3-C5-O6 172°; C3-C5-O6-H16 17°; C3-C5-C7-O8 -29°; C5-C7-O9-C10 174°; hydrogen bond O6-H···O4 2.10 Å | 0.052
5: C1-O2-C3-O4 -1°; O2-C3-C5-O6 174°; C3-C5-O6-H16 19°; C3-C5-C7-O8 -79°; C5-C7-O9-C10 -176°; hydrogen bond O6-H···O4 2.10 Å | 0.094

18
COC(=O)[C@@H](O)C(=O)OCCl conformer 1, 0.000 eV
C -2.665 -0.795 0.386
O -1.608 0.173 0.493
C -0.562 -0.218 1.206
O -0.456 -1.267 1.788
C 0.550 0.821 1.193
O 1.616 0.386 1.978
C 0.976 1.050 -0.253
O 0.887 2.082 -0.848
O 1.468 -0.102 -0.774
C 1.822 -0.047 -2.132
Cl 0.405 -0.342 -3.163
H -3.041 -1.046 1.373
H -3.431 -0.317 -0.212
H -2.294 -1.691 -0.104
H 0.164 1.772 1.559
H 1.427 -0.534 2.206
H 2.217 0.927 -2.393
H 2.526 -0.850 -2.303

18
COC(=O)[C@@H](O)C(=O)OCCl conformer 2, 0.010 eV
C 0.646 1.899 -1.930
O 0.398 0.588 -1.396
C 1.302 0.164 -0.523
O 2.299 0.755 -0.201
C 0.926 -1.180 0.093
O 2.020 -1.737 0.737
C -0.220 -0.916 1.069
O -0.080 -0.599 2.212
O -1.417 -1.065 0.449
C -2.534 -0.678 1.209
Cl -2.780 1.079 1.119
H 1.605 1.920 -2.438
H 0.644 2.630 -1.126
H -0.165 2.085 -2.622
H 0.572 -1.850 -0.687
H 2.582 -1.006 1.019
H -3.395 -1.155 0.761
H -2.403 -0.934 2.254

18
COC(=O)[C@@H](O)C(=O)OCCl conformer 3, 0.033 eV
C -0.417 -2.598 -1.656
O -0.272 -1.206 -1.328
C -1.208 -0.727 -0.522
O -2.162 -1.335 -0.110
C -0.944 0.719 -0.145
O -2.032 1.235 0.568
C 0.298 0.767 0.739
O 0.620 -0.087 1.515
O 0.955 1.936 0.567
C 2.091 2.112 1.379
Cl 3.519 1.357 0.645
H 0.399 -2.822 -2.331
H -0.347 -3.196 -0.752
H -1.377 -2.770 -2.134
H -0.772 1.313 -1.042
H -2.566 0.469 0.823
H 2.270 3.177 1.432
H 1.946 1.657 2.352

18
COC(=O)[C@@H](O)C(=O)OCCl conformer 4, 0.052 eV
C 2.524 -1.133 -1.578
O 1.437 -1.072 -0.639
C 1.489 -0.046 0.200
O 2.376 0.765 0.265
C 0.267 0.010 1.096
O 0.438 0.980 2.090
C -0.939 0.381 0.240
O -0.895 1.048 -0.755
O -2.074 -0.111 0.785
C -3.267 0.283 0.147
Cl -3.803 1.870 0.722
H 2.338 -2.015 -2.178
H 2.526 -0.238 -2.194
H 3.469 -1.214 -1.050
H 0.097 -0.962 1.559
H 1.161 1.546 1.787
H -3.126 0.353 -0.925
H -4.018 -0.443 0.427

COC(=O)[C@@H](O)C(=O)OCF

1: C1-O2-C3-O4 -2°; O2-C3-C5-O6 171°; C3-C5-O6-H16 23°; C3-C5-C7-O8 -82°; C5-C7-O9-C10 -175°; hydrogen bond O6-H···O4 2.12 Å | 0.000
2: C1-O2-C3-O4 -4°; O2-C3-C5-O6 171°; C3-C5-O6-H16 14°; C3-C5-C7-O8 -25°; C5-C7-O9-C10 176°; hydrogen bond O6-H···O4 2.07 Å | 0.016
3: C1-O2-C3-O4 -1°; O2-C3-C5-O6 -60°; C3-C5-O6-H16 103°; C3-C5-C7-O8 -118°; C5-C7-O9-C10 -175°; hydrogen bond O6-H···O8 2.13 Å | 0.024
4: C1-O2-C3-O4 -1°; O2-C3-C5-O6 151°; C3-C5-O6-H16 50°; C3-C5-C7-O8 -99°; C5-C7-O9-C10 -179° | 0.029

18
COC(=O)[C@@H](O)C(=O)OCF conformer 1, 0.000 eV
C -1.582 -2.331 0.256
O -0.435 -1.466 0.292
C 0.028 -1.113 -0.900
O -0.412 -1.476 -1.959
C 1.194 -0.136 -0.802
O 1.776 0.036 -2.050
C 0.642 1.183 -0.264
O 0.098 2.011 -0.931
O 0.849 1.278 1.075
C 0.277 2.402 1.689
F -1.037 2.147 1.953
H -2.402 -1.837 -0.258
H -1.334 -3.255 -0.259
H -1.833 -2.520 1.292
H 1.927 -0.521 -0.096
H 1.109 -0.203 -2.705
H 0.801 2.534 2.629
H 0.334 3.267 1.036

18
COC(=O)[C@@H](O)C(=O)OCF conformer 2, 0.016 eV
C 1.512 -2.240 -1.645
O 0.888 -0.984 -1.329
C -0.381 -1.073 -0.963
O -1.040 -2.081 -0.942
C -0.948 0.272 -0.553
O -2.332 0.172 -0.360
C -0.300 0.696 0.760
O 0.171 -0.052 1.568
O -0.393 2.037 0.913
C 0.097 2.541 2.128
F 1.446 2.710 2.032
H 1.520 -2.875 -0.764
H 0.971 -2.733 -2.447
H 2.520 -1.992 -1.951
H -0.733 1.017 -1.318
H -2.523 -0.775 -0.328
H -0.367 3.512 2.260
H -0.106 1.849 2.939

18
COC(=O)[C@@H](O)C(=O)OCF conformer 3, 0.024 eV
C 1.234 2.033 -1.548
O 0.234 1.067 -1.197
C -0.411 1.327 -0.058
O -0.199 2.266 0.659
C -1.463 0.250 0.216
O -2.408 0.173 -0.806
C -0.762 -1.084 0.383
O -0.939 -2.019 -0.345
O 0.082 -1.063 1.434
C 0.870 -2.214 1.605
F 1.945 -2.141 0.773
H 1.640 1.699 -2.495
H 2.006 2.062 -0.784
H 0.783 3.017 -1.644
H -1.948 0.523 1.152
H -2.187 -0.601 -1.338
H 0.303 -3.107 1.360
H 1.218 -2.190 2.632

18
COC(=O)[C@@H](O)C(=O)OCF conformer 4, 0.029 eV
C 1.491 2.149 -1.321
O 0.529 1.604 -0.404
C -0.420 0.868 -0.975
O -0.527 0.663 -2.155
C -1.384 0.267 0.046
O -2.640 0.089 -0.515
C -0.797 -1.061 0.518
O -1.136 -2.129 0.107
O 0.183 -0.854 1.433
C 0.806 -2.014 1.920
F 0.061 -2.529 2.937
H 2.203 2.686 -0.707
H 0.999 2.819 -2.021
H 1.977 1.348 -1.872
H -1.472 0.935 0.899
H -2.523 -0.381 -1.348
H 1.765 -1.698 2.317
H 0.886 -2.763 1.139

COC(=O)[C@@H](O)C(=O)OCN

1: C1-O2-C3-O4 -2°; O2-C3-C5-O6 -58°; C3-C5-O6-H16 113°; C3-C5-C7-O8 -121°; C5-C7-O9-C10 -178°; hydrogen bond O6-H···O8 2.05 Å | 0.000
2: C1-O2-C3-O4 -1°; O2-C3-C5-O6 132°; C3-C5-O6-H16 102°; C3-C5-C7-O8 -116°; C5-C7-O9-C10 -178°; hydrogen bond O6-H···O8 2.08 Å | 0.007
3: C1-O2-C3-O4 -1°; O2-C3-C5-O6 177°; C3-C5-O6-H16 12°; C3-C5-C7-O8 114°; C5-C7-O9-C10 -178°; hydrogen bond O6-H···O4 2.07 Å | 0.008
4: C1-O2-C3-O4 2°; O2-C3-C5-O6 95°; C3-C5-O6-H16 105°; C3-C5-C7-O8 -113°; C5-C7-O9-C10 -175°; hydrogen bond O6-H···O8 2.07 Å | 0.010
5: C1-O2-C3-O4 -4°; O2-C3-C5-O6 173°; C3-C5-O6-H16 15°; C3-C5-C7-O8 -32°; C5-C7-O9-C10 175°; hydrogen bond O6-H···O4 2.08 Å | 0.018

COC(=O)[C@@H](O)C(=O)OCO

1: C1-O2-C3-O4 -2°; O2-C3-C5-O6 179°; C3-C5-O6-H16 10°; C3-C5-C7-O8 117°; C5-C7-O9-C10 -179°; hydrogen bond O6-H···O4 2.06 Å; hydrogen bond O11-H···O8 2.23 Å | 0.000
2: C1-O2-C3-O4 -4°; O2-C3-C5-O6 172°; C3-C5-O6-H16 15°; C3-C5-C7-O8 -30°; C5-C7-O9-C10 174°; hydrogen bond O6-H···O4 2.08 Å; hydrogen bond O11-H···O8 2.23 Å | 0.027
3: C1-O2-C3-O4 -1°; O2-C3-C5-O6 179°; C3-C5-O6-H16 11°; C3-C5-C7-O8 121°; C5-C7-O9-C10 180°; hydrogen bond O6-H···O4 2.08 Å; hydrogen bond O11-H···O8 2.24 Å | 0.030
4: C1-O2-C3-O4 1°; O2-C3-C5-O6 95°; C3-C5-O6-H16 101°; C3-C5-C7-O8 -112°; C5-C7-O9-C10 -174°; hydrogen bond O6-H···O8 2.11 Å; hydrogen bond O11-H···O8 2.25 Å | 0.032
5: C1-O2-C3-O4 1°; O2-C3-C5-O6 -25°; C3-C5-O6-H16 50°; C3-C5-C7-O8 96°; C5-C7-O9-C10 180°; hydrogen bond O11-H···O8 2.25 Å | 0.119

19
COC(=O)[C@@H](O)C(=O)OCO conformer 1, 0.000 eV
C 0.042 -2.943 -0.130
O -0.626 -1.683 0.054
C -0.235 -0.997 1.118
O 0.584 -1.356 1.924
C -0.935 0.350 1.216
O -0.518 1.019 2.366
C -0.626 1.152 -0.044
O -1.455 1.500 -0.846
O 0.681 1.399 -0.151
C 1.032 2.180 -1.313
O 0.833 1.484 -2.486
H 1.108 -2.779 -0.259
H -0.128 -3.583 0.731
H -0.395 -3.371 -1.024
H -2.014 0.196 1.230
H 0.227 0.514 2.718
H 2.092 2.368 -1.203
H 0.452 3.101 -1.271
H -0.118 1.451 -2.632

19
COC(=O)[C@@H](O)C(=O)OCO conformer 2, 0.027 eV
C 2.818 0.723 -1.381
O 1.507 0.150 -1.240
C 1.412 -0.792 -0.313
O 2.324 -1.226 0.344
C -0.013 -1.282 -0.147
O -0.042 -2.396 0.703
C -0.842 -0.165 0.478
O -0.392 0.666 1.230
O -2.125 -0.254 0.134
C -2.975 0.698 0.811
O -2.729 1.993 0.413
H 3.097 1.227 -0.460
H 2.739 1.427 -2.200
H 3.542 -0.055 -1.604
H -0.435 -1.546 -1.116
H 0.818 -2.410 1.146
H -3.978 0.430 0.504
H -2.829 0.554 1.881
H -1.898 2.257 0.819

19
COC(=O)[C@@H](O)C(=O)OCO conformer 3, 0.030 eV
C -1.130 -0.608 2.793
O -0.939 -0.871 1.393
C -1.425 0.062 0.584
O -1.997 1.062 0.932
C -1.164 -0.261 -0.878
O -1.716 0.728 -1.692
C 0.339 -0.388 -1.107
O 0.877 -1.382 -1.528
O 0.977 0.740 -0.789
C 2.408 0.671 -0.982
O 2.753 0.569 -2.310
H -2.191 -0.548 3.018
H -0.672 -1.444 3.308
H -0.648 0.327 3.064
H -1.598 -1.233 -1.115
H -1.963 1.456 -1.107
H 2.771 -0.169 -0.391
H 2.777 1.617 -0.605
H 2.540 -0.327 -2.589

19
COC(=O)[C@@H](O)C(=O)OCO conformer 4, 0.032 eV
C 2.674 2.131 0.654
O 1.774 1.597 -0.329
C 1.241 0.421 -0.004
O 1.446 -0.168 1.026
C 0.368 -0.125 -1.133
O 1.123 -0.996 -1.927
C -0.798 -0.860 -0.506
O -0.925 -2.059 -0.582
O -1.626 -0.042 0.130
C -2.684 -0.722 0.850
O -3.588 -1.319 0.003
H 2.157 2.258 1.601
H 3.001 3.085 0.259
H 3.515 1.458 0.791
H 0.000 0.700 -1.742
H 0.882 -1.890 -1.650
H -2.205 -1.431 1.523
H -3.190 0.067 1.391
H -3.165 -2.105 -0.356